Calculated positions (Å), relaxed positions (Å), forces (kJ/mol/Å, ±0.9) and work on the way back, half of force times distance (kJ/mol), a distorted molecule. Atoms in the order of the SMILES, hydrogens last

C=C[C@@H](OC(C)=O)S/C=C\C(F)(F)F

Positions:
C1 2.015 0.824 -2.750
C2 1.999 -0.124 -1.872
C3 1.161 0.053 -0.645
O4 0.579 1.217 -0.516
C5 0.379 1.827 0.595
C6 -0.158 3.314 0.403
O7 0.821 1.435 1.627
S8 -0.117 -1.179 -0.782
C9 -0.502 -1.436 1.087
C10 -1.478 -2.125 1.740
C11 -2.475 -3.096 0.949
F12 -2.324 -3.240 -0.466
F13 -3.692 -2.638 1.039
F14 -2.472 -4.175 1.475
H15 1.535 1.689 -2.784
H16 2.706 0.526 -3.630
H17 2.556 -0.986 -1.755
H18 1.810 -0.171 0.396
H19 -1.195 3.144 0.078
H20 -0.260 3.810 1.473
H21 0.415 3.871 -0.264
H22 0.024 -0.781 1.762
H23 -1.506 -2.123 2.598

Relaxed positions:
C1 2.095 0.745 -2.765
C2 1.996 -0.139 -1.776
C3 1.131 0.031 -0.567
O4 0.554 1.334 -0.574
C5 0.444 1.964 0.618
C6 -0.171 3.317 0.440
O7 0.794 1.483 1.665
S8 -0.140 -1.262 -0.630
C9 -0.547 -1.367 1.066
C10 -1.489 -2.124 1.636
C11 -2.422 -3.051 0.944
F12 -2.167 -3.177 -0.360
F13 -3.695 -2.643 1.061
F14 -2.368 -4.278 1.482
H15 1.542 1.671 -2.751
H16 2.741 0.550 -3.608
H17 2.545 -1.071 -1.805
H18 1.705 -0.101 0.349
H19 -1.171 3.203 0.028
H20 -0.217 3.820 1.399
H21 0.416 3.899 -0.266
H22 0.047 -0.726 1.705
H23 -1.624 -2.081 2.708

Forces:
C1 435.0 -364.9 -401.8
C2 -181.1 130.0 309.8
C3 275.7 -407.5 343.2
O4 -169.1 335.0 -330.4
C5 104.4 387.2 138.2
C6 -202.5 -235.3 350.2
O7 -19.3 -73.3 168.5
S8 -120.6 -180.8 259.3
C9 -96.9 21.2 -70.4
C10 92.8 -76.8 -1874.3
C11 133.6 649.8 -276.7
F12 84.2 31.4 217.3
F13 -199.4 134.0 19.0
F14 61.9 -717.4 262.4
H15 -209.1 324.2 17.5
H16 -117.7 113.8 112.9
H17 112.3 -147.6 -76.7
H18 -140.3 38.8 -264.6
H19 29.6 56.3 -34.5
H20 55.9 -103.8 -222.5
H21 81.9 72.5 -105.5
H22 74.6 21.7 -34.1
H23 -85.9 -8.2 1492.9

Work:
C1 34.8
C2 14.2
C3 13.7
O4 31.3
C5 31.5
C6 7.4
O7 1.7
S8 28.6
C9 3.7
C10 96.9
C11 18.9
F12 19.1
F13 0.2
F14 41.1
H15 -3.4
H16 0.5
H17 7.6
H18 14.9
H19 2.9
H20 8.9
H21 1.2
H22 2.4
H23 87.0

Sum of the work: 465.1 kJ/mol. Energy above the relaxed shape: 438.9 kJ/mol